# Electron affinities of radicals (calculated, isolated molecules, 298.15 K, machine-learned potential, ±0.4 kcal/mol)

radical: anion; electron affinity (kcal/mol)
[C]#Cc1ncc[nH]1: [C-]#Cc1ncc[nH]1; 74.9
C#CC1=NC=C[N]1: C#Cc1ncc[n-]1; 65.5
[NH]S(=O)(=O)c1cscn1: [NH-]S(=O)(=O)c1cscn1; 81.9